**Geometry and vibrations of CS(=O)(=O)C[C@H](O)[C@H](O)[SiH3], C4H12O4SSi (calculated, gas phase, Å, at the energy minimum)**

Vibrational wavenumbers, cm⁻¹: 37, 67, 89, 120, 141, 179, 204, 220, 258, 266, 309, 358, 386, 416, 469, 489, 535, 548, 560, 640, 674, 774, 793, 802, 863, 927, 941, 958, 969, 974, 983, 1049, 1070, 1104, 1170, 1190, 1207, 1260, 1290, 1322, 1355, 1363, 1385, 1408, 1436, 1457, 1462, 1464, 2253, 2257, 2281, 2989, 3021, 3062, 3072, 3141, 3168, 3178, 3727, 3782
Zero-point energy: 442 kJ/mol
Entropy at 298.15 K (vibrations below 60 cm^-1 counted as 60): 463.1 J/(mol K)
Rotational constants (GHz): 1.690, 0.556, 0.494

22
CS(=O)(=O)C[C@H](O)[C@H](O)[SiH3]
C 0.8935 -0.9077 -1.6263
H -1.8375 2.1638 3.0556
H 1.8340 -0.7870 -2.1797
S -0.2616 1.3592 1.5748
C 0.8893 0.2053 -0.5888
O 0.0447 2.6436 0.9937
H -0.1601 0.1346 -2.8611
H -1.2438 0.4587 -0.3760
H -2.1747 0.4674 2.6174
H 1.7554 0.0832 0.0711
H 0.8496 2.1477 -0.7313
H 1.0658 -3.6062 -2.0895
O -0.2127 -0.7619 -2.5131
O 0.6093 0.8187 2.5755
O 0.9867 1.4060 -1.3348
C -1.8915 1.4460 2.2402
Si 0.8622 -2.6778 -0.9661
H -0.5627 -0.7832 0.7097
C -0.3928 0.1887 0.2476
H 1.9505 -2.8302 0.0202
H -2.5748 1.7953 1.4717
H -0.4289 -2.9640 -0.3106